Effects of one substituent (calculated, isolated molecules, 298.15 K, from a machine-learned potential, ±0.5 kcal/mol):

**Bond dissociation enthalpy**

substituent	molecule	product	bond dissociation enthalpy (kcal/mol)
bromo	CSC(C)(C)CBr	CS[C](C)CBr + [CH3]	77.9
isopropyl	CSC(C)(C)CC(C)C	CS[C](C)CC(C)C + [CH3]	79.9
methylthio	CSCC(C)(C)SC	CSC[C](C)SC + [CH3]	80.2
acetyl	CSC(C)(C)CC(C)=O	CS[C](C)CC(C)=O + [CH3]	80.5
hydroxymethyl	CSC(C)(C)CCO	CS[C](C)CCO + [CH3]	81.0
mercapto	CSC(C)(C)CS	CS[C](C)CS + [CH3]	81.0
chloro	CSC(C)(C)CCl	CS[C](C)CCl + [CH3]	81.3
carboxy	CSC(C)(C)CC(=O)O	CS[C](C)CC(=O)O + [CH3]	81.4
carbamoyl	CSC(C)(C)CC(N)=O	CS[C](C)CC(N)=O + [CH3]	81.4
benzyl	CSC(C)(C)CCc1ccccc1	CS[C](C)CCc1ccccc1 + [CH3]	81.9
aminomethyl	CSC(C)(C)CCN	CS[C](C)CCN + [CH3]	81.9
cyclopropyl	CSC(C)(C)CC1CC1	CS[C](C)CC1CC1 + [CH3]	82.6

**Proton affinity**

substituent	molecule	product	proton affinity (kcal/mol)
cyano	CC(=O)Oc1nccc(C#N)n1	CC(=O)Oc1nccc(C#N)[nH+]1	206.3
fluoro	CC(=O)Oc1nccc(F)n1	CC(=O)Oc1nccc(F)[nH+]1	207.9
methylsulfonyl	CC(=O)Oc1nccc(S(C)(=O)=O)n1	CC(=O)Oc1nccc(S(C)(=O)=O)[nH+]1	210.6
hydroxy	CC(=O)Oc1nccc(O)n1	CC(=O)Oc1nccc(O)[nH+]1	213.7
carbamoyl	CC(=O)Oc1nccc(C(N)=O)n1	CC(=O)Oc1nccc(C(N)=O)[nH+]1	214.8
mercapto	CC(=O)Oc1nccc(S)n1	CC(=O)Oc1nccc(S)[nH+]1	216.5
ethynyl	C#Cc1ccnc(OC(C)=O)n1	C#Cc1ccnc(OC(C)=O)[nH+]1	219.0
methylthio	CSc1ccnc(OC(C)=O)n1	CSc1ccnc(OC(C)=O)[nH+]1	220.1
vinyl	C=Cc1ccnc(OC(C)=O)n1	C=Cc1ccnc(OC(C)=O)[nH+]1	221.4
amino	CC(=O)Oc1nccc(N)n1	CC(=O)Oc1nccc(N)[nH+]1	222.3
phenyl	CC(=O)Oc1nccc(-c2ccccc2)n1	CC(=O)Oc1nccc(-c2ccccc2)[nH+]1	224.5
aminomethyl	CC(=O)Oc1nccc(CN)n1	CC(=O)Oc1nccc(CN)[nH+]1	227.3